Computed reaction enthalpies from bond strengths (gas phase, 298.15 K, bond dissociation enthalpies in kcal/mol, ±0.5 kcal/mol)

CC(O)C(O)C(F)F + methane (C) → CC(O)C(C)O + FCF: ΔH 7.5 kcal/mol
  broken: C-C in CC(O)C(O)C(F)F 92.5, C-H in methane (C) 104.7
  formed: C-C in CC(O)C(C)O 88.1, C-H in FCF 101.6

CC(O)C(O)C=O + water (O) → hydrogen peroxide (OO) + CCC(O)C=O: ΔH 66.2 kcal/mol
  broken: O-C in CC(O)C(O)C=O 97.2, O-H in water (O) 118.6
  formed: O-O in hydrogen peroxide (OO) 50.1, C-H in CCC(O)C=O 99.5